Conformers of CO/C=C/C=N\c1ccc(N)cc1 (calculated, isolated molecules, atoms numbered as in the SMILES, hydrogens last, from a machine-learned potential, ±0.4 kJ/mol)

{"conformer": "1", "shape": "C1-O2-C3-C4 1°; C3-C4-C5-N6 -180°; C5-N6-C7-C8 -117°; C9-C10-N11-H22 -27°", "relative_energy_kj_per_mol": 0.00}
{"conformer": "2", "shape": "C1-O2-C3-C4 0°; C3-C4-C5-N6 180°; C5-N6-C7-C8 -91°; C9-C10-N11-H22 -155°", "relative_energy_kj_per_mol": 0.69}
{"conformer": "3", "shape": "C1-O2-C3-C4 0°; C3-C4-C5-N6 180°; C5-N6-C7-C8 -92°; C9-C10-N11-H22 156°", "relative_energy_kj_per_mol": 1.87}
{"conformer": "4", "shape": "C1-O2-C3-C4 -179°; C3-C4-C5-N6 179°; C5-N6-C7-C8 -98°; C9-C10-N11-H22 -28°", "relative_energy_kj_per_mol": 11.99}
{"conformer": "5", "shape": "C1-O2-C3-C4 -175°; C3-C4-C5-N6 -179°; C5-N6-C7-C8 90°; C9-C10-N11-H22 -28°", "relative_energy_kj_per_mol": 12.65}